Geometry and vibrations, calculated (isolated molecules, Å, at the energy minimum)

COC(=O)c1ncc([C@H](C)NO)cc1OCO, C10H14N2O5

31
C10H14N2O5
C -0.59 1.51 -0.34
C 2.62 -1.65 -0.43
H 1.88 -1.84 -1.21
N -1.64 -0.59 0.13
H 1.55 1.56 -0.12
O 3.15 -2.80 0.09
H -2.70 1.08 -0.42
N 0.15 3.80 0.01
C -0.74 2.95 -0.78
O 0.45 -3.35 0.47
H -0.98 2.49 -2.87
C -1.70 0.68 -0.22
C 0.65 0.96 -0.07
H 0.68 2.84 -2.40
C -0.42 -2.56 0.77
H 0.08 4.74 -0.35
C -0.36 3.12 -2.24
C -0.44 -1.12 0.38
O -0.42 3.91 1.33
H 0.27 3.56 1.89
H -1.78 3.25 -0.63
H 3.44 -1.05 -0.82
H -0.70 -4.55 2.47
O 1.96 -0.89 0.61
C -1.55 -4.28 1.85
H -0.49 4.16 -2.56
C 0.75 -0.38 0.28
O -1.49 -2.90 1.49
H 2.40 -3.35 0.33
H -2.48 -4.39 2.40
H -1.55 -4.91 0.96

Frequencies (harmonic, cm-1): 21, 37, 48, 82, 90, 106, 141, 147, 159, 168, 176, 225, 231, 241, 272, 304, 313, 316, 355, 404, 429, 476, 491, 529, 564, 586, 638, 650, 678, 723, 750, 828, 844, 860, 922, 937, 958, 979, 1000, 1008, 1026, 1077, 1080, 1120, 1136, 1156, 1171, 1184, 1212, 1223, 1244, 1250, 1285, 1315, 1332, 1350, 1356, 1404, 1413, 1429, 1451, 1473, 1480, 1484, 1495, 1498, 1503, 1506, 1517, 1531, 1603, 1643, 1761, 3012, 3030, 3040, 3068, 3115, 3119, 3135, 3150, 3164, 3187, 3198, 3488, 3761, 3832
Zero-point energy: 155.4 kcal/mol
Entropy at 298.15 K (vibrations below 60 cm^-1 counted as 60): 559.0 J/(mol K)
Rotational constants (GHz): 0.752, 0.268, 0.223

C1=CC(C2CC2)C=CC1, C9H12

21
C9H12
C 1.87 -1.74 0.89
H 1.57 -2.57 0.26
C 1.01 -0.52 0.87
H 0.04 1.22 -3.06
H 2.94 -1.62 0.99
C -1.33 1.91 -1.47
H -1.61 0.19 1.53
C -1.75 1.50 -0.10
C -0.30 0.99 -2.06
C 0.18 -0.07 -1.43
H 0.12 -2.02 2.22
H -0.60 -1.50 -0.06
H 0.93 -0.69 -1.92
H 1.48 -1.07 2.97
H -0.93 2.93 -1.44
C 1.00 -1.41 2.07
C -0.20 -0.47 -0.04
H 1.52 0.44 0.98
H -2.50 2.11 0.39
C -1.26 0.43 0.54
H -2.20 1.96 -2.13

Frequencies (harmonic, cm-1): 63, 85, 165, 241, 295, 363, 462, 477, 571, 578, 675, 736, 780, 833, 871, 884, 906, 935, 957, 975, 990, 1001, 1008, 1023, 1048, 1074, 1100, 1140, 1168, 1180, 1202, 1220, 1224, 1226, 1288, 1354, 1386, 1408, 1416, 1447, 1473, 1477, 1515, 1688, 1734, 2974, 3008, 3028, 3139, 3143, 3150, 3150, 3158, 3171, 3173, 3226, 3238
Zero-point energy: 116.1 kcal/mol
Entropy at 298.15 K (vibrations below 60 cm^-1 counted as 60): 374.0 J/(mol K)
Rotational constants (GHz): 3.831, 1.093, 0.906

C#Cc1ccc(CS(C)(=O)=O)cc1C#C, C12H10O2S

25
C12H10O2S
H 2.14 -0.10 -1.13
H -0.18 -3.17 -0.27
H -2.54 0.82 -1.70
H -3.39 4.67 0.19
C -0.04 -0.14 1.06
O 2.46 -3.59 -1.13
C -1.60 1.44 0.12
C 0.47 -2.33 -0.04
H 3.49 -1.04 -1.83
H 3.19 -1.10 -0.07
C -1.18 -0.68 -0.98
C -2.88 3.74 0.17
H 0.66 -0.40 1.85
H -1.35 -1.35 -1.81
C -2.29 2.69 0.15
H 0.01 3.37 3.96
S 1.69 -2.40 -1.35
O 1.02 -2.20 -2.59
C -0.43 1.98 2.22
C -0.27 -1.03 0.02
H 1.00 -2.54 0.89
C -1.84 0.54 -0.93
C 2.73 -1.00 -1.05
C -0.19 2.71 3.14
C -0.69 1.09 1.13

Frequencies (harmonic, cm-1): 29, 44, 62, 108, 116, 142, 149, 200, 232, 255, 265, 332, 345, 354, 401, 427, 449, 462, 508, 513, 544, 602, 622, 635, 637, 660, 663, 702, 731, 742, 758, 792, 858, 897, 922, 951, 972, 987, 988, 1125, 1145, 1178, 1185, 1228, 1249, 1282, 1304, 1317, 1352, 1379, 1440, 1455, 1462, 1463, 1526, 1599, 1652, 2167, 2171, 3061, 3065, 3132, 3168, 3176, 3185, 3201, 3215, 3462, 3463
Zero-point energy: 115.6 kcal/mol
Entropy at 298.15 K (vibrations below 60 cm^-1 counted as 60): 506.1 J/(mol K)
Rotational constants (GHz): 1.239, 0.285, 0.253

CS(=O)(=O)CC(=O)c1ccc(Cl)cc1, C9H9ClO3S

23
C9H9ClO3S
O 1.35 -0.99 1.73
H 2.35 -3.47 0.87
C -2.75 2.16 0.64
C 0.24 -0.36 -1.03
S 2.27 -1.18 0.64
O -0.08 -1.26 -1.78
C -2.07 0.52 -0.95
O 3.66 -0.91 0.82
H -4.06 1.32 -0.84
H -2.27 -0.15 -1.78
C 2.09 -2.83 0.04
C -3.06 1.33 -0.43
C -1.48 2.20 1.19
C 1.71 -0.16 -0.71
H -1.27 2.84 2.03
H 0.49 1.39 1.10
Cl -3.98 3.18 1.30
H 1.06 -2.99 -0.27
H 1.97 0.85 -0.40
H 2.77 -2.98 -0.79
C -0.48 1.39 0.65
C -0.77 0.54 -0.42
H 2.30 -0.43 -1.59

Frequencies (harmonic, cm-1): 32, 37, 62, 88, 139, 163, 192, 230, 255, 271, 317, 333, 365, 412, 442, 457, 478, 503, 546, 604, 636, 690, 712, 746, 788, 809, 841, 865, 920, 972, 979, 988, 996, 1029, 1040, 1120, 1127, 1145, 1189, 1202, 1242, 1312, 1320, 1333, 1359, 1381, 1430, 1450, 1458, 1464, 1530, 1614, 1640, 1726, 3065, 3088, 3156, 3172, 3184, 3206, 3210, 3219, 3223
Zero-point energy: 105.1 kcal/mol
Entropy at 298.15 K (vibrations below 60 cm^-1 counted as 60): 487.0 J/(mol K)
Rotational constants (GHz): 1.418, 0.246, 0.222

C=C(C)CSSCB(O)O, C5H11BO2S2

21
C5H11BO2S2
S 0.36 -1.23 0.43
O 1.29 -0.98 -3.89
H 1.83 0.10 1.64
C -0.34 0.37 3.30
H 0.14 0.69 -2.09
H 0.57 0.32 3.90
H -1.09 0.92 3.87
H -1.30 0.12 -2.90
S -1.25 -0.71 -0.71
C -0.07 1.03 1.98
H 1.20 1.01 0.26
C 0.93 0.37 1.09
C -0.47 -0.19 -2.26
H -1.44 2.63 2.22
H -0.69 -0.65 3.16
H 1.70 -1.74 -4.30
C -0.70 2.14 1.59
H -0.49 2.59 0.63
B 0.33 -1.35 -2.99
H -0.59 -2.79 -2.11
O 0.07 -2.66 -2.80

Frequencies (harmonic, cm-1): 20, 32, 52, 61, 88, 136, 178, 193, 255, 268, 356, 385, 416, 431, 490, 507, 525, 589, 643, 654, 716, 763, 800, 830, 842, 902, 917, 998, 1030, 1032, 1051, 1068, 1110, 1172, 1180, 1250, 1325, 1379, 1414, 1419, 1446, 1454, 1466, 1489, 1504, 1703, 3032, 3033, 3041, 3095, 3102, 3110, 3134, 3144, 3234, 3805, 3851
Zero-point energy: 103.1 kcal/mol
Entropy at 298.15 K (vibrations below 60 cm^-1 counted as 60): 476.2 J/(mol K)
Rotational constants (GHz): 2.055, 0.473, 0.458

C=CC/N=C/CC(C)C, C8H15N

24
C8H15N
H 0.67 1.24 0.66
H -2.18 -0.21 -1.36
H -3.08 1.60 0.92
C -1.45 -0.08 -0.56
C -2.64 2.04 0.02
H 0.32 -0.31 -1.88
H -0.20 2.73 1.07
H -0.88 1.89 -1.18
C 2.74 -2.00 0.18
C 1.63 -2.18 -0.82
H -2.55 3.12 0.20
C 2.62 -1.38 1.35
H 1.50 -3.25 -1.01
H 3.69 -2.42 -0.12
H -0.69 1.19 1.79
H -3.34 1.89 -0.80
C -0.32 1.66 0.87
N 0.36 -1.67 -0.32
C -0.17 -0.72 -0.98
H 3.47 -1.29 2.01
H 1.92 -1.71 -1.77
H 1.68 -0.97 1.67
C -1.29 1.42 -0.28
H -1.82 -0.59 0.33

Frequencies (harmonic, cm-1): 45, 53, 89, 103, 172, 216, 239, 258, 316, 322, 353, 421, 434, 547, 566, 620, 820, 884, 910, 933, 942, 956, 973, 987, 994, 1019, 1042, 1072, 1134, 1151, 1191, 1202, 1253, 1262, 1301, 1323, 1368, 1374, 1383, 1408, 1410, 1424, 1448, 1477, 1487, 1494, 1500, 1511, 1516, 1694, 1730, 2957, 2976, 3012, 3024, 3027, 3029, 3046, 3089, 3099, 3105, 3110, 3114, 3149, 3161, 3247
Zero-point energy: 135.1 kcal/mol
Entropy at 298.15 K (vibrations below 60 cm^-1 counted as 60): 430.4 J/(mol K)
Rotational constants (GHz): 3.305, 0.744, 0.641